**Vibrations (computed, isolated molecules, harmonic)**

**FC(F)(F)[C@H]1CCC[C@@H]1Cc1ccccc1, C13H15F3**

Vibrational wavenumbers, cm⁻¹: 27, 37, 53, 65, 82, 152, 182, 216, 248, 269, 344, 354, 407, 411, 434, 484, 534, 553, 567, 604, 629, 653, 680, 712, 770, 793, 832, 852, 860, 887, 913, 929, 935, 960, 982, 987, 1005, 1019, 1046, 1050, 1063, 1099, 1100, 1124, 1130, 1160, 1174, 1193, 1199, 1211, 1235, 1247, 1268, 1275, 1305, 1316, 1330, 1333, 1350, 1353, 1362, 1368, 1387, 1429, 1488, 1493, 1497, 1499, 1516, 1533, 1632, 1654, 3020, 3027, 3042, 3054, 3062, 3077, 3082, 3108, 3111, 3122, 3167, 3169, 3186, 3194, 3208
Zero-point energy: 673 kJ/mol
Entropy at 298.15 K (vibrations below 60 cm^-1 counted as 60): 498.0 J/(mol K)
Rotational constants (GHz): 1.080, 0.280, 0.248

**FC(F)(F)[C@H]1CCC[C@H]1S, C6H9F3S**

Vibrational wavenumbers, cm⁻¹: 52, 86, 123, 149, 212, 251, 277, 303, 365, 411, 514, 576, 631, 636, 710, 726, 794, 840, 888, 918, 927, 980, 990, 1045, 1065, 1133, 1158, 1172, 1197, 1225, 1244, 1277, 1302, 1309, 1317, 1336, 1348, 1359, 1432, 1495, 1501, 1522, 2715, 3041, 3054, 3076, 3086, 3107, 3112, 3121, 3139
Zero-point energy: 384 kJ/mol
Entropy at 298.15 K (vibrations below 60 cm^-1 counted as 60): 410.4 J/(mol K)
Rotational constants (GHz): 1.671, 0.933, 0.755

**F[C@H]1CCC[C@H]1C1CC1, C8H13F**

Vibrational wavenumbers, cm⁻¹: 40, 79, 123, 153, 222, 298, 384, 422, 492, 649, 715, 771, 800, 835, 861, 868, 906, 909, 929, 967, 991, 1011, 1044, 1048, 1060, 1074, 1135, 1142, 1166, 1204, 1217, 1228, 1233, 1263, 1286, 1302, 1315, 1332, 1348, 1365, 1381, 1448, 1474, 1482, 1495, 1518, 1522, 3010, 3056, 3062, 3075, 3094, 3103, 3117, 3129, 3139, 3144, 3172, 3226, 3239
Zero-point energy: 515 kJ/mol
Entropy at 298.15 K (vibrations below 60 cm^-1 counted as 60): 387.5 J/(mol K)
Rotational constants (GHz): 3.001, 1.141, 0.975

**F[C@H]1CCC[C@@H]1C1CC1, C8H13F**

Vibrational wavenumbers, cm⁻¹: 60, 80, 120, 167, 241, 296, 388, 435, 454, 679, 753, 772, 797, 832, 837, 872, 906, 914, 931, 954, 990, 1010, 1049, 1060, 1070, 1076, 1106, 1138, 1140, 1202, 1224, 1225, 1230, 1252, 1285, 1293, 1304, 1327, 1351, 1366, 1383, 1440, 1474, 1482, 1494, 1517, 1520, 3058, 3062, 3068, 3074, 3096, 3104, 3117, 3129, 3141, 3145, 3150, 3227, 3240
Zero-point energy: 515 kJ/mol
Entropy at 298.15 K (vibrations below 60 cm^-1 counted as 60): 386.3 J/(mol K)
Rotational constants (GHz): 2.704, 1.179, 1.032

**F[C@H]1CCC[C@H]1Cc1ccccc1, C12H15F**

Vibrational wavenumbers, cm⁻¹: 20, 34, 54, 73, 142, 193, 245, 294, 354, 379, 411, 472, 553, 588, 621, 629, 713, 734, 751, 776, 825, 844, 862, 888, 903, 922, 932, 970, 989, 999, 1005, 1019, 1036, 1050, 1064, 1088, 1109, 1149, 1159, 1174, 1199, 1217, 1230, 1236, 1263, 1280, 1302, 1327, 1330, 1340, 1351, 1364, 1372, 1386, 1403, 1480, 1487, 1492, 1498, 1519, 1533, 1632, 1654, 3014, 3043, 3056, 3060, 3072, 3096, 3100, 3104, 3114, 3129, 3164, 3174, 3185, 3194, 3206
Zero-point energy: 638 kJ/mol
Entropy at 298.15 K (vibrations below 60 cm^-1 counted as 60): 450.1 J/(mol K)
Rotational constants (GHz): 1.829, 0.447, 0.412

**F[C@H]1CCC[C@@H]1Cc1ccccc1, C12H15F**

Vibrational wavenumbers, cm⁻¹: 32, 46, 77, 92, 155, 209, 246, 291, 356, 407, 411, 448, 532, 587, 629, 647, 711, 753, 772, 780, 827, 838, 858, 883, 902, 922, 932, 969, 986, 993, 1005, 1019, 1026, 1050, 1068, 1088, 1104, 1115, 1159, 1174, 1199, 1212, 1234, 1236, 1255, 1278, 1293, 1322, 1327, 1337, 1356, 1360, 1369, 1380, 1401, 1481, 1487, 1495, 1499, 1520, 1533, 1633, 1654, 3030, 3058, 3063, 3066, 3071, 3081, 3087, 3104, 3117, 3128, 3166, 3168, 3185, 3194, 3207
Zero-point energy: 638 kJ/mol
Entropy at 298.15 K (vibrations below 60 cm^-1 counted as 60): 445.0 J/(mol K)
Rotational constants (GHz): 1.946, 0.419, 0.381